## Computed conformers (gas phase, atoms numbered as in the SMILES, hydrogens last, machine-learned potential, ±0.1 kcal/mol)

### C#C[C@H]1CCC[C@H]2[C@H](CCCC3CSCSC3)[C@@H](OCC)C[C@H]21

| conformer | shape | energy above the lowest (kcal/mol) |
| --- | --- | --- |
| 1 | C7-C8-C9-C10 -177°; C8-C9-C10-C11 -64°; C9-C10-C11-C12 178°; C10-C11-C12-C13 -62°; C8-C18-O19-C20 179°; C2 on C3 equatorial; C8 on C7 equatorial; C22 on C23 axial; C11 on C12 equatorial | 0.00 |
| 2 | C7-C8-C9-C10 73°; C8-C9-C10-C11 -178°; C9-C10-C11-C12 -59°; C10-C11-C12-C13 -178°; C8-C18-O19-C20 -72° | 2.67 |
| 3 | C7-C8-C9-C10 70°; C8-C9-C10-C11 59°; C9-C10-C11-C12 61°; C10-C11-C12-C13 -84°; C8-C18-O19-C20 -145°; C2 on C3 equatorial; C8 on C7 equatorial; C22 on C23 axial; C11 on C12 equatorial | 2.82 |
| 4 | C7-C8-C9-C10 177°; C8-C9-C10-C11 174°; C9-C10-C11-C12 -63°; C10-C11-C12-C13 172°; C8-C18-O19-C20 -173° | 3.09 |
| 5 | C7-C8-C9-C10 71°; C8-C9-C10-C11 176°; C9-C10-C11-C12 64°; C10-C11-C12-C13 -85°; C8-C18-O19-C20 -75°; C2 on C3 equatorial; C8 on C7 equatorial; C22 on C23 axial; C11 on C12 equatorial | 3.22 |

### C#C[C@H]1CCC[C@H]2[C@@H]1C[C@H](OCC)[C@H]2CCCC1CSCSC1

| conformer | shape | energy above the lowest (kcal/mol) |
| --- | --- | --- |
| 1 | C9-C10-O11-C12 173°; C10-O11-C12-C13 -172°; C10-C14-C15-C16 -179°; C14-C15-C16-C17 56°; C15-C16-C17-C18 55°; C2 on C3 axial; C14 on C7 equatorial; C9 on C8 axial; C17 on C18 axial | 0.00 |
| 2 | C9-C10-O11-C12 96°; C10-O11-C12-C13 -67°; C10-C14-C15-C16 -176°; C14-C15-C16-C17 56°; C15-C16-C17-C18 54°; C2 on C3 axial; C14 on C7 equatorial; C9 on C8 axial; C17 on C18 axial | 0.05 |
| 3 | C9-C10-O11-C12 80°; C10-O11-C12-C13 -179°; C10-C14-C15-C16 -60°; C14-C15-C16-C17 -177°; C15-C16-C17-C18 -174° | 2.97 |
| 4 | C9-C10-O11-C12 78°; C10-O11-C12-C13 176°; C10-C14-C15-C16 -63°; C14-C15-C16-C17 -171°; C15-C16-C17-C18 -58° | 3.22 |
| 5 | C9-C10-O11-C12 165°; C10-O11-C12-C13 180°; C10-C14-C15-C16 -64°; C14-C15-C16-C17 -170°; C15-C16-C17-C18 -172° | 3.39 |

### C#C[C@H]1CCC[C@H]2[C@@H]1C[C@@H](OCC)[C@H]2CCCC1CSCSC1

| conformer | shape | energy above the lowest (kcal/mol) |
| --- | --- | --- |
| 1 | C9-C10-O11-C12 -77°; C10-O11-C12-C13 -82°; C10-C14-C15-C16 -174°; C14-C15-C16-C17 91°; C15-C16-C17-C18 -57°; C2 on C3 axial; C14 on C7 equatorial; C9 on C8 axial; C17 on C18 equatorial | 0.00 |
| 2 | C9-C10-O11-C12 -76°; C10-O11-C12-C13 -81°; C10-C14-C15-C16 -177°; C14-C15-C16-C17 169°; C15-C16-C17-C18 61°; C2 on C3 axial; C14 on C7 equatorial; C9 on C8 axial; C17 on C18 equatorial | 0.93 |
| 3 | C9-C10-O11-C12 -77°; C10-O11-C12-C13 -83°; C10-C14-C15-C16 -174°; C14-C15-C16-C17 180°; C15-C16-C17-C18 176° | 2.34 |
| 4 | C9-C10-O11-C12 -77°; C10-O11-C12-C13 179°; C10-C14-C15-C16 -61°; C14-C15-C16-C17 -64°; C15-C16-C17-C18 93° | 2.51 |
| 5 | C9-C10-O11-C12 -143°; C10-O11-C12-C13 -174°; C10-C14-C15-C16 178°; C14-C15-C16-C17 176°; C15-C16-C17-C18 86° | 3.59 |

### C#C[C@H]1CCC[C@H]2[C@@H]1C[C@@H](OCC)[C@@H]2CCCC1CSCSC1

| conformer | shape | energy above the lowest (kcal/mol) |
| --- | --- | --- |
| 1 | C9-C10-O11-C12 -77°; C10-O11-C12-C13 -82°; C10-C14-C15-C16 168°; C14-C15-C16-C17 178°; C15-C16-C17-C18 58°; C2 on C3 axial; C14 on C7 equatorial; C9 on C8 axial; C17 on C18 axial | 0.00 |
| 2 | C9-C10-O11-C12 -71°; C10-O11-C12-C13 -178°; C10-C14-C15-C16 62°; C14-C15-C16-C17 -90°; C15-C16-C17-C18 166° | 0.32 |
| 3 | C9-C10-O11-C12 -71°; C10-O11-C12-C13 -175°; C10-C14-C15-C16 60°; C14-C15-C16-C17 65°; C15-C16-C17-C18 62° | 1.38 |
| 4 | C9-C10-O11-C12 -72°; C10-O11-C12-C13 -78°; C10-C14-C15-C16 58°; C14-C15-C16-C17 57°; C15-C16-C17-C18 57° | 2.41 |
| 5 | C9-C10-O11-C12 -169°; C10-O11-C12-C13 175°; C10-C14-C15-C16 -66°; C14-C15-C16-C17 -179°; C15-C16-C17-C18 -59° | 3.17 |

### CSc1cnnc(C[C@H]2Cc3c(C)cnc(C#CB(O)O)c3O2)n1

| conformer | shape | energy above the lowest (kcal/mol) |
| --- | --- | --- |
| 1 | C1-S2-C3-C4 179°; N6-C7-C8-C9 -78°; C7-C8-C9-C10 -162°; C18-B19-O20-H38 0°; C18-B19-O21-H39 -1° | 0.00 |
| 2 | C1-S2-C3-C4 -179°; N6-C7-C8-C9 -101°; C7-C8-C9-C10 70°; C18-B19-O20-H38 0°; C18-B19-O21-H39 0° | 3.08 |
| 3 | C1-S2-C3-C4 -180°; N6-C7-C8-C9 -107°; C7-C8-C9-C10 65°; C18-B19-O20-H38 0°; C18-B19-O21-H39 0° | 3.62 |
| 4 | C1-S2-C3-C4 -179°; N6-C7-C8-C9 -77°; C7-C8-C9-C10 -162°; C18-B19-O20-H38 179°; C18-B19-O21-H39 -179° | 5.04 |

### COC(=O)n1ncnc1O

| conformer | shape | energy above the lowest (kcal/mol) |
| --- | --- | --- |
| 1 | C1-O2-C3-O4 0°; O2-C3-N5-N6 1°; N8-C9-O10-H15 179°; hydrogen bond O10-H···O4 1.82 Å | 0.00 |
| 2 | C1-O2-C3-O4 0°; O2-C3-N5-N6 180°; N8-C9-O10-H15 -180° | 4.57 |
| 3 | C1-O2-C3-O4 0°; O2-C3-N5-N6 0°; N8-C9-O10-H15 0° | 4.71 |
| 4 | C1-O2-C3-O4 0°; O2-C3-N5-N6 -180°; N8-C9-O10-H15 0° | 5.54 |